Reaction thermochemistry (computed, isolated molecules, 298.15 K, ±2 kJ/mol)

| reaction | type | ΔH (kJ/mol) |
| --- | --- | --- |
| CCCCC(C)S + chlorine, ClCl = CCC(Cl)CC(C)S + hydrogen chloride, Cl | chlorination of a saturated carbon | -137 |
| CCCCC(C)SC + methane, C = butane, CCCC + CSC(C)C | exchange of groups with methane | 10 |